Bond strengths of NC(S)C(=O)NCS, calculated (isolated molecules, 298.15 K, machine-learned potential, ±0.5 kcal/mol):

bond  radicals formed                             bond dissociation enthalpy (kcal/mol)
N-H   NC(S)C(=O)[N]CS + [H] (hydrogen atom)       109.2
N-H   [NH]C(S)C(=O)NCS + [H] (hydrogen atom)      102.3
C-N   NC(S)[C]=O + [NH]CS                         99.5
C-N   [NH]C(=O)C(N)S + [CH2]S                     93.3
C-H   NC(S)C(=O)N[CH]S + [H] (hydrogen atom)      91.9
S-H   NC([S])C(=O)NCS + [H] (hydrogen atom)       89.1
S-H   NC(S)C(=O)NC[S] + [H] (hydrogen atom)       88.4
C-C   N[CH]S + O=[C]NCS                           80.3
C-H   N[C](S)C(=O)NCS + [H] (hydrogen atom)       79.4
C-N   [NH2] (amino radical) + O=C([CH]S)NCS       78.1
C-S   [CH2]NC(=O)C(N)S + [SH] (sulfanyl radical)  68.5
C-S   N[CH]C(=O)NCS + [SH] (sulfanyl radical)     61.8